**Geometry (computed, isolated molecules, Å, at the energy minimum)**

**C=CCOC/C=C\c1ccc([N+](=O)[O-])cc1, C12H13NO3**

29
C12H13NO3
C 0.6297 -1.0037 -2.0855
H 1.8957 -1.7322 1.6212
H 2.6974 1.6714 -1.7834
H -3.2732 -1.0096 1.0580
C -1.7284 1.4643 -0.4418
H -1.4299 -1.0431 -1.5167
C 0.6253 1.6278 -1.1765
H -1.9343 2.4875 -0.7361
H -0.8046 0.4255 3.8704
H 0.0044 -1.8905 3.1646
O 3.9994 -0.0962 -2.7171
H -1.5420 -1.0064 0.6959
H 1.3865 -0.0138 1.1682
O 2.9517 -1.9526 -3.1040
C 0.1814 -0.9835 2.5978
C -0.7919 0.1321 2.8219
C 1.7715 -0.2214 -2.1444
H -0.5087 1.0040 2.2230
N 3.0006 -0.8006 -2.6984
H 0.6188 2.6516 -0.8275
C -0.5251 -0.4540 -1.5463
H 0.6559 -2.0151 -2.4588
O -2.1289 -0.2638 2.5340
C -2.5211 0.9062 0.4824
C -2.3543 -0.4306 1.1403
H -3.3342 1.5040 0.8777
C 1.7897 1.0943 -1.7064
C 1.2070 -0.9095 1.7507
C -0.5386 0.8577 -1.0631

Rotational constants (GHz): 0.988, 0.298, 0.267

**C=CCOC/C=C\c1ccccc1, C12H14O**

27
C12H14O
H 3.0250 0.5195 -0.3084
H -2.5614 -1.7101 -1.9010
H 0.0093 -0.0215 -2.1556
C -0.5724 -0.9150 -2.4042
C 2.1151 -0.0425 -0.1264
O 0.1720 -2.0944 -2.1164
H -0.9362 -0.0358 3.3968
C 1.9515 -1.1935 -0.7915
H 2.7404 -1.5066 -1.4656
C -0.7001 1.8794 2.4579
C 0.7327 -2.0652 -0.8081
C -0.0268 2.5989 1.4752
C -1.8814 -0.8959 -1.6777
C 1.1541 0.5932 0.7930
H -0.7307 -0.9332 -3.4815
H -0.2206 3.6548 1.3478
H 0.7134 -1.1586 1.9523
C 0.8974 1.9618 0.6577
H -0.0152 -1.7335 -0.0872
C 0.4903 -0.1119 1.7998
H 0.9987 -3.0966 -0.5800
H 1.4198 2.5234 -0.1061
H -1.4174 2.3734 3.0977
H -1.5389 0.8402 -0.5311
C -2.2160 0.0329 -0.7830
C -0.4320 0.5255 2.6225
H -3.1709 0.0112 -0.2771

Rotational constants (GHz): 1.223, 0.591, 0.488

**C=CCOC/C=C/c1cccs1, C10H12OS**

24
C10H12OS
C 3.7195 -0.0892 0.1177
C 2.8652 1.0953 0.4475
C -4.6302 -0.9576 1.1819
C -2.5551 -0.3348 0.3150
H -2.8591 -0.5119 2.4389
H 1.5733 -0.1901 -1.3988
C -1.1545 0.0471 0.2582
C -3.2850 -0.5873 1.4496
H -5.8348 -1.2185 -0.6404
S -3.5341 -0.5480 -1.0904
C -4.9048 -0.9775 -0.1545
H 3.5663 -0.9696 0.7312
H -0.9024 0.0760 -1.8321
H -5.3571 -1.1967 1.9422
H -0.6682 0.1905 1.2145
C -0.4423 0.2194 -0.8597
H 3.0869 1.9205 -0.2395
O 1.4816 0.7884 0.4208
C 1.0006 0.5942 -0.8889
H 4.7785 0.7699 -1.4855
H 5.2346 -0.9685 -1.0571
H 3.0631 1.4337 1.4639
H 1.1348 1.5148 -1.4743
C 4.6230 -0.1000 -0.8602

Rotational constants (GHz): 2.888, 0.270, 0.257

**C=CCOC/C=C\c1ccncc1, C11H13NO**

26
C11H13NO
C 1.5244 1.3768 0.2958
H 2.1031 2.2064 -0.0951
C -0.7801 1.2100 1.3197
C -1.3321 -1.7382 -0.9120
N -2.7313 1.8991 0.0912
C -0.5364 2.1227 -0.8615
H 0.0653 2.4331 -1.7051
C -1.9164 2.2609 -0.9044
C 0.0638 1.5620 0.2677
C -0.2495 -2.4877 -0.7107
C 1.5956 -1.0270 1.1284
H -2.8175 1.1190 1.9891
C -2.1511 1.3923 1.1811
H -2.3939 2.6810 -1.7802
H -1.2504 -0.7235 -1.2823
O 1.9455 -2.0541 0.2091
H 3.2645 0.2806 0.5999
C 1.1474 -2.0160 -0.9699
H 1.6515 -2.6761 -1.6741
C 2.1840 0.2787 0.6859
H -0.3466 -3.4954 -0.3230
H 1.1318 -1.0069 -1.3944
H 2.0224 -1.3286 2.0840
H 0.5119 -0.9714 1.2352
H -0.3797 0.8170 2.2429
H -2.3262 -2.1147 -0.7174

Rotational constants (GHz): 1.237, 0.591, 0.486

**C#CC[C@@H](C=C)[S@@](C)=O, C7H10OS**

19
C7H10OS
H -1.0419 -2.2806 0.9780
H -0.9300 1.4740 -1.4469
H 1.1787 -0.4206 -0.2984
C 1.6828 3.1151 -0.5400
H -0.2042 0.4827 3.0218
C 0.2580 0.2269 2.0796
S -0.7868 -1.3932 -1.2222
C 0.9596 2.2294 -0.9197
O -2.2097 -0.9733 -1.2222
H 0.4166 0.8066 -2.3558
H -1.1384 -3.5189 -0.3079
H 2.3122 3.9045 -0.2126
C 0.1033 1.1341 -1.3624
H 0.4515 -2.8721 0.1791
H -1.4745 0.5597 0.9351
C -0.6054 -2.6421 0.0503
C -0.4293 0.2723 0.9396
H 1.3041 -0.0499 2.0957
C 0.1534 -0.0546 -0.3908

Rotational constants (GHz): 2.246, 0.918, 0.745

**C#CC[C@@H](C=C)[S@](C)=O, C7H10OS**

19
C7H10OS
O 1.2858 2.1256 0.9619
C 0.3198 -1.1500 2.1650
C 1.1934 -0.8574 1.0306
C -0.9593 -1.2041 -1.8763
H 2.0128 -0.2172 1.3594
C -0.2951 2.2356 -1.1377
H -1.4592 -1.1724 0.1616
H 1.1750 0.0119 -0.9347
C -0.7423 -0.8875 -0.5996
H -0.5484 3.2793 -0.9715
S 0.0167 1.5252 0.4810
H 1.6199 -1.7855 0.6490
H 0.6155 2.1617 -1.7299
H -1.0583 -1.5695 3.9147
H -1.8450 -1.7449 -2.1758
H -1.1238 1.7166 -1.6139
C 0.4644 -0.1541 -0.1220
H -0.2520 -0.9378 -2.6511
C -0.4199 -1.3753 3.0892

Rotational constants (GHz): 1.616, 1.247, 0.829